# Acidities of COC(=O)CN=C(COC(F)(F)F)OC, computed (gas phase, 298.15 K, ±0.6 kcal/mol)

ion formed,atom,deprotonation enthalpy (kcal/mol)
COC(=O)[CH-]N=C(COC(F)(F)F)OC,C,354.1